Electron affinities of radicals, computed (gas phase, 298.15 K, ±0.5 kcal/mol)

radical,anion,electron affinity (kcal/mol)
CC(=O)[CH]CC(S)Br,CC(=O)[CH-]CC(S)Br,51.8
[CH2]C(=O)OCC(C)Br,[CH2-]C(=O)OCC(C)Br,48.5
CC(Br)B([O])O,CC(Br)B([O-])O,78.4